## Conformers, computed (isolated molecules, atoms numbered as in the SMILES, hydrogens last, from a machine-learned potential, ±0.4 kJ/mol)

### CC(C)[C@H](C[C@@H]1C[C@H]([N+](=O)[O-])[C@@H]1Cl)O[C@@H](N)C(F)(F)F

| conformer | shape | energy above the lowest (kJ/mol) |
| --- | --- | --- |
| 1 | C1-C2-C4-C5 -69°; C2-C4-C5-C6 174°; C4-C5-C6-C7 -65°; C7-C8-N9-O10 -174°; C2-C4-O14-C15 -73° | 0.0 |
| 2 | C1-C2-C4-C5 -66°; C2-C4-C5-C6 -174°; C4-C5-C6-C7 -171°; C7-C8-N9-O10 -174°; C2-C4-O14-C15 -71° | 1.0 |
| 3 | C1-C2-C4-C5 -172°; C2-C4-C5-C6 72°; C4-C5-C6-C7 169°; C7-C8-N9-O10 6°; C2-C4-O14-C15 -155° | 1.9 |
| 4 | C1-C2-C4-C5 -64°; C2-C4-C5-C6 -179°; C4-C5-C6-C7 -70°; C7-C8-N9-O10 7°; C2-C4-O14-C15 -132° | 3.4 |
| 5 | C1-C2-C4-C5 -69°; C2-C4-C5-C6 176°; C4-C5-C6-C7 -69°; C7-C8-N9-O10 163°; C2-C4-O14-C15 -73° | 3.6 |

### OCC/C=C/B(O)O

| conformer | shape | energy above the lowest (kJ/mol) |
| --- | --- | --- |
| 1 | H9-O1-C2-C3 -53°; O1-C2-C3-C4 64°; C2-C3-C4-C5 -104°; C4-C5-B6-O7 179°; C5-B6-O7-H16 0° | 0.0 |
| 2 | H9-O1-C2-C3 -51°; O1-C2-C3-C4 65°; C2-C3-C4-C5 -104°; C4-C5-B6-O7 10°; C5-B6-O7-H16 3° | 2.6 |
| 3 | H9-O1-C2-C3 -50°; O1-C2-C3-C4 64°; C2-C3-C4-C5 -104°; C4-C5-B6-O7 178°; C5-B6-O7-H16 180° | 10.6 |

17
OCC/C=C/B(O)O conformer 1, 0.0 kJ/mol
O 1.736 -1.085 -1.580
C 2.359 -0.242 -0.630
C 1.460 0.924 -0.225
C 0.237 0.424 0.473
C -0.986 0.351 -0.074
B -2.209 -0.232 0.692
O -3.467 -0.288 0.158
O -2.034 -0.713 1.954
H 0.879 -1.335 -1.226
H 3.263 0.131 -1.106
H 2.654 -0.809 0.258
H 1.184 1.482 -1.121
H 2.026 1.587 0.434
H 0.374 0.043 1.481
H -1.102 0.736 -1.085
H -3.519 0.065 -0.729
H -2.857 -1.040 2.324

17
OCC/C=C/B(O)O conformer 2, 2.6 kJ/mol
O 1.619 1.097 1.710
C 2.227 0.856 0.456
C 1.667 -0.391 -0.222
C 0.223 -0.201 -0.563
C -0.808 -0.732 0.110
B -2.309 -0.460 -0.212
O -2.752 0.185 -1.333
O -3.239 -0.887 0.684
H 0.666 1.069 1.584
H 3.288 0.728 0.656
H 2.111 1.722 -0.205
H 1.784 -1.241 0.450
H 2.246 -0.586 -1.127
H 0.032 0.481 -1.391
H -0.573 -1.391 0.941
H -2.052 0.426 -1.939
H -4.131 -0.676 0.401

17
OCC/C=C/B(O)O conformer 3, 10.6 kJ/mol
O -2.576 -0.468 0.338
C -1.870 -0.577 1.559
C -0.449 -1.095 1.353
C 0.353 -0.119 0.553
C 0.672 -0.266 -0.741
B 1.466 0.804 -1.538
O 1.765 0.529 -2.844
O 1.826 1.962 -0.901
H -2.015 0.011 -0.279
H -2.437 -1.272 2.174
H -1.842 0.388 2.077
H -0.496 -2.055 0.839
H 0.010 -1.250 2.332
H 0.644 0.798 1.059
H 0.378 -1.185 -1.239
H 2.255 1.210 -3.306
H 2.318 2.585 -1.435

### OCC/C=C\B(O)O

| conformer | shape | energy above the lowest (kJ/mol) |
| --- | --- | --- |
| 1 | H9-O1-C2-C3 -50°; O1-C2-C3-C4 65°; C2-C3-C4-C5 -109°; C4-C5-B6-O7 166°; C5-B6-O7-H16 -2° | 0.0 |
| 2 | H9-O1-C2-C3 -65°; O1-C2-C3-C4 -177°; C2-C3-C4-C5 -90°; C4-C5-B6-O7 9°; C5-B6-O7-H16 180° | 1.0 |
| 3 | H9-O1-C2-C3 174°; O1-C2-C3-C4 173°; C2-C3-C4-C5 96°; C4-C5-B6-O7 -13°; C5-B6-O7-H16 180° | 3.8 |

17
OCC/C=C\B(O)O conformer 1, 0.0 kJ/mol
O 0.096 -1.791 -1.440
C 1.312 -1.654 -0.727
C 1.392 -0.332 0.032
C 0.340 -0.292 1.094
C -0.776 0.457 1.105
B -1.229 1.534 0.069
O -2.513 2.011 0.062
O -0.371 2.052 -0.851
H -0.620 -1.592 -0.831
H 2.104 -1.705 -1.471
H 1.447 -2.491 -0.032
H 1.281 0.494 -0.664
H 2.378 -0.268 0.499
H 0.488 -1.001 1.905
H -1.442 0.287 1.949
H -3.075 1.603 0.719
H -0.811 2.689 -1.419

17
OCC/C=C\B(O)O conformer 2, 1.0 kJ/mol
O -2.588 1.260 -1.174
C -1.414 1.300 -0.381
C -1.254 0.045 0.474
C -0.043 0.150 1.349
C 1.199 -0.255 1.038
B 1.667 -0.946 -0.277
O 0.845 -1.050 -1.363
O 2.928 -1.463 -0.410
H -2.492 0.541 -1.801
H -1.512 2.181 0.251
H -0.524 1.426 -1.003
H -1.175 -0.816 -0.187
H -2.150 -0.069 1.085
H -0.200 0.637 2.308
H 1.957 -0.074 1.797
H 1.293 -1.497 -2.085
H 3.461 -1.369 0.379

17
OCC/C=C\B(O)O conformer 3, 3.8 kJ/mol
O -2.709 -1.428 -0.451
C -1.809 -0.342 -0.624
C -0.418 -0.922 -0.803
C 0.560 0.155 -1.162
C 1.363 0.823 -0.319
B 1.488 0.632 1.222
O 0.568 -0.086 1.927
O 2.514 1.195 1.935
H -3.575 -1.073 -0.247
H -1.811 0.313 0.251
H -2.086 0.252 -1.501
H -0.461 -1.662 -1.604
H -0.133 -1.426 0.117
H 0.585 0.425 -2.214
H 1.997 1.580 -0.775
H 0.790 -0.111 2.860
H 3.135 1.675 1.387

### O=C(O)[C@H]1C[C@H]1/C=C\c1ccc(F)cc1

| conformer | shape | energy above the lowest (kJ/mol) |
| --- | --- | --- |
| 1 | O1-C2-O3-H16 0°; O1-C2-C4-C5 -18°; C5-C6-C7-C8 -168°; C7-C8-C9-C10 144° | 0.0 |
| 2 | O1-C2-O3-H16 0°; O1-C2-C4-C5 -20°; C5-C6-C7-C8 -135°; C7-C8-C9-C10 -139° | 1.3 |
| 3 | O1-C2-O3-H16 2°; O1-C2-C4-C5 165°; C5-C6-C7-C8 -172°; C7-C8-C9-C10 -37° | 5.7 |
| 4 | O1-C2-O3-H16 -2°; O1-C2-C4-C5 -21°; C5-C6-C7-C8 127°; C7-C8-C9-C10 -140° | 6.7 |
| 5 | O1-C2-O3-H16 1°; O1-C2-C4-C5 -19°; C5-C6-C7-C8 -47°; C7-C8-C9-C10 144° | 9.6 |